A distorted molecule: computed positions (Å) and forces (eV/Å, ±0.009); atoms in the order of the SMILES, hydrogens last

# CN(CCc1ccccc1)C(=O)CC(F)(F)F

Energy above the relaxed shape: 7.797 eV

31
positions, forces
C -0.059 1.648 2.406 -3.147 -3.192 4.806
N -0.709 0.996 1.342 0.250 1.464 -2.534
C -1.093 -0.370 1.547 1.448 -1.105 -6.612
C 0.171 -1.315 1.625 0.691 -0.858 0.264
C 0.987 -1.400 0.298 -5.105 -5.277 -0.888
C 0.574 -2.469 -0.865 4.929 7.302 1.124
C 1.170 -2.196 -2.141 -5.449 -4.122 6.987
C 2.093 -1.287 -2.246 2.855 -1.457 -11.940
C 2.489 -0.442 -1.450 3.658 7.174 10.725
C 1.876 -0.564 -0.057 4.978 6.905 -1.134
C -0.602 1.692 0.087 2.803 0.023 4.907
O 0.054 2.744 0.049 -1.355 -1.238 -0.169
C -1.136 1.046 -1.072 3.187 7.631 -2.568
C -2.484 1.379 -1.307 -3.699 -0.885 1.664
F -2.871 0.834 -2.428 -0.893 0.706 -0.925
F -2.772 2.684 -1.185 -0.319 -1.600 -0.357
F -3.330 0.602 -0.286 1.582 2.301 -2.010
H -0.512 1.124 3.551 1.035 1.426 -3.293
H -0.306 2.626 2.492 -0.830 2.969 -0.064
H 0.941 1.557 2.582 2.944 -0.627 -0.427
H -1.786 -0.662 0.513 1.943 0.414 3.378
H -1.661 -0.417 2.372 -2.102 -0.453 2.898
H 0.882 -1.047 2.498 -1.210 -0.095 -1.395
H -0.187 -2.348 1.861 0.143 0.732 -0.100
H -0.165 -2.963 -0.430 -3.245 -3.262 0.399
H 0.890 -2.989 -2.678 -0.393 -2.106 -3.647
H 2.523 -1.209 -3.365 -0.649 -0.238 2.353
H 3.379 0.361 -1.401 -2.312 -2.054 -1.096
H 2.138 0.347 0.677 -0.350 -2.141 -1.545
H -0.379 1.569 -1.924 -2.518 -1.068 1.736
H -0.982 0.136 -1.269 1.129 -7.270 -0.535